## Calculated conformers (isolated molecules, atoms numbered as in the SMILES, hydrogens last, ±0.4 kJ/mol)

### C[Si](C)(C)[C@H](CC[C@@H]1CCCC[C@@H]1C(=O)O)c1cnsn1

| conformer | shape | energy above the lowest (kJ/mol) |
| --- | --- | --- |
| 1 | C1-Si2-C5-C6 -69°; Si2-C5-C6-C7 180°; C5-C6-C7-C8 -58°; C6-C7-C8-C9 -64°; C12-C13-C14-O15 -6°; C7 on C8 axial; C14 on C13 equatorial | 0.0 |
| 2 | C1-Si2-C5-C6 -67°; Si2-C5-C6-C7 171°; C5-C6-C7-C8 -74°; C6-C7-C8-C9 -96°; C12-C13-C14-O15 169°; C7 on C8 axial; C14 on C13 equatorial | 0.4 |
| 3 | C1-Si2-C5-C6 172°; Si2-C5-C6-C7 173°; C5-C6-C7-C8 179°; C6-C7-C8-C9 -64°; C12-C13-C14-O15 -6°; C7 on C8 axial; C14 on C13 equatorial | 2.1 |
| 4 | C1-Si2-C5-C6 54°; Si2-C5-C6-C7 170°; C5-C6-C7-C8 175°; C6-C7-C8-C9 -180°; C12-C13-C14-O15 -89°; C7 on C8 equatorial; C14 on C13 axial | 2.9 |
| 5 | C1-Si2-C5-C6 -63°; Si2-C5-C6-C7 173°; C5-C6-C7-C8 -179°; C6-C7-C8-C9 -66°; C12-C13-C14-O15 -94°; C7 on C8 equatorial; C14 on C13 axial | 8.4 |

### OC/C=C/[C@H]1C[C@H]1Oc1ccccc1

| conformer | shape | energy above the lowest (kJ/mol) |
| --- | --- | --- |
| 1 | H15-O1-C2-C3 52°; O1-C2-C3-C4 -108°; C3-C4-C5-C6 162°; C6-C7-O8-C9 142°; C7-O8-C9-C10 -171° | 0.0 |
| 2 | H15-O1-C2-C3 53°; O1-C2-C3-C4 -109°; C3-C4-C5-C6 159°; C6-C7-O8-C9 144°; C7-O8-C9-C10 5° | 0.0 |
| 3 | H15-O1-C2-C3 53°; O1-C2-C3-C4 -107°; C3-C4-C5-C6 162°; C6-C7-O8-C9 141°; C7-O8-C9-C10 -168° | 0.1 |
| 4 | H15-O1-C2-C3 -59°; O1-C2-C3-C4 -8°; C3-C4-C5-C6 147°; C6-C7-O8-C9 148°; C7-O8-C9-C10 -180° | 3.5 |

### OC/C=C/[C@H]1C[C@@H]1Oc1ccccc1

| conformer | shape | energy above the lowest (kJ/mol) |
| --- | --- | --- |
| 1 | H15-O1-C2-C3 55°; O1-C2-C3-C4 -120°; C3-C4-C5-C6 150°; C6-C7-O8-C9 -149°; C7-O8-C9-C10 4° | 0.0 |
| 2 | H15-O1-C2-C3 63°; O1-C2-C3-C4 6°; C3-C4-C5-C6 152°; C6-C7-O8-C9 -148°; C7-O8-C9-C10 -178° | 1.6 |
| 3 | H15-O1-C2-C3 -61°; O1-C2-C3-C4 -114°; C3-C4-C5-C6 152°; C6-C7-O8-C9 -150°; C7-O8-C9-C10 4° | 4.7 |
| 4 | H15-O1-C2-C3 56°; O1-C2-C3-C4 -119°; C3-C4-C5-C6 -82°; C6-C7-O8-C9 -150°; C7-O8-C9-C10 3° | 5.7 |

### OC/C=C\[C@H]1C[C@@H]1Oc1ccccc1

| conformer | shape | energy above the lowest (kJ/mol) |
| --- | --- | --- |
| 1 | H15-O1-C2-C3 56°; O1-C2-C3-C4 -121°; C3-C4-C5-C6 160°; C6-C7-O8-C9 -148°; C7-O8-C9-C10 3° | 0.0 |
| 2 | H15-O1-C2-C3 57°; O1-C2-C3-C4 -125°; C3-C4-C5-C6 162°; C6-C7-O8-C9 -147°; C7-O8-C9-C10 -177° | 0.1 |
| 3 | H15-O1-C2-C3 -57°; O1-C2-C3-C4 -115°; C3-C4-C5-C6 161°; C6-C7-O8-C9 -147°; C7-O8-C9-C10 -179° | 5.0 |
| 4 | H15-O1-C2-C3 57°; O1-C2-C3-C4 -130°; C3-C4-C5-C6 67°; C6-C7-O8-C9 -150°; C7-O8-C9-C10 0° | 9.9 |
| 5 | H15-O1-C2-C3 61°; O1-C2-C3-C4 -130°; C3-C4-C5-C6 -124°; C6-C7-O8-C9 83°; C7-O8-C9-C10 178° | 10.3 |